# Computed bond strengths of O=C1CCC1C1CCC1 (gas phase, 298.15 K, ±2 kJ/mol)

bond	radicals formed	bond dissociation enthalpy (kJ/mol)
C-C	O=C1[CH]CC1 + [CH]1CCC1	353
C-H	O=C1CC[C]1C1CCC1 + hydrogen atom, [H]	371
C-H	O=C1[CH]CC1C1CCC1 + hydrogen atom, [H]	392
C-H	O=C1CCC1[C]1CCC1 + hydrogen atom, [H]	406
C-H	O=C1CCC1C1[CH]CC1 + hydrogen atom, [H]	419
C-H	O=C1CCC1C1C[CH]C1 + hydrogen atom, [H]	419
C-H	O=C1C[CH]C1C1CCC1 + hydrogen atom, [H]	423